**Conformers (computed, isolated molecules, atoms numbered as in the SMILES, hydrogens last, ±0.4 kJ/mol)**

C#C[C@]1(S(N)(=O)=O)CC[C@H](C(=O)O)[C@@H](P(C)C)[C@@H]1C(=C)SC

conformer,shape,relative energy (kJ/mol)
1,C2-C3-S4-N5 54°; C3-S4-N5-H24 99°; C9-C10-C11-O12 -87°; C10-C11-O13-H31 -175°; C10-C14-P15-C16 -42°; C2 on C3 axial; S4 on C3 equatorial; C11 on C10 equatorial; P15 on C14 equatorial; C19 on C18 equatorial,0.00
2,C2-C3-S4-N5 174°; C3-S4-N5-H24 -98°; C9-C10-C11-O12 -90°; C10-C11-O13-H31 -175°; C10-C14-P15-C16 -150°; C2 on C3 axial; S4 on C3 equatorial; C11 on C10 equatorial; P15 on C14 equatorial; C19 on C18 equatorial,3.99
3,C2-C3-S4-N5 49°; C3-S4-N5-H24 69°; C9-C10-C11-O12 -74°; C10-C11-O13-H31 -178°; C10-C14-P15-C16 73°; C2 on C3 axial; S4 on C3 equatorial; C11 on C10 equatorial; P15 on C14 equatorial; C19 on C18 equatorial,6.05
4,C2-C3-S4-N5 -67°; C3-S4-N5-H24 113°; C9-C10-C11-O12 -86°; C10-C11-O13-H31 -175°; C10-C14-P15-C16 -40°; C2 on C3 axial; S4 on C3 equatorial; C11 on C10 equatorial; P15 on C14 equatorial; C19 on C18 equatorial,7.50
5,C2-C3-S4-N5 172°; C3-S4-N5-H24 134°; C9-C10-C11-O12 86°; C10-C11-O13-H31 174°; C10-C14-P15-C16 -120°; C2 on C3 axial; S4 on C3 equatorial; C11 on C10 equatorial; P15 on C14 equatorial; C19 on C18 equatorial,15.99

O=C(O[C@H]1C[C@H](S)c2cscc2N1)c1ccccc1

conformer,shape,relative energy (kJ/mol)
1,O1-C2-O3-C4 0°; C2-O3-C4-C5 171°; C5-C6-S7-H24 -69°; O1-C2-C14-C15 178°,0.00
2,O1-C2-O3-C4 0°; C2-O3-C4-C5 172°; C5-C6-S7-H24 166°; O1-C2-C14-C15 -179°,6.08
3,O1-C2-O3-C4 -2°; C2-O3-C4-C5 83°; C5-C6-S7-H24 -68°; O1-C2-C14-C15 0°,8.57
4,O1-C2-O3-C4 -1°; C2-O3-C4-C5 83°; C5-C6-S7-H24 165°; O1-C2-C14-C15 -180°,14.43

O=C(O[C@H]1C[C@@H](S)c2cscc2N1)c1ccccc1

conformer,shape,relative energy (kJ/mol)
1,O1-C2-O3-C4 4°; C2-O3-C4-C5 170°; C5-C6-S7-H24 75°; O1-C2-C14-C15 7°,0.00
2,O1-C2-O3-C4 2°; C2-O3-C4-C5 172°; C5-C6-S7-H24 74°; O1-C2-C14-C15 10°,0.01
3,O1-C2-O3-C4 -1°; C2-O3-C4-C5 170°; C5-C6-S7-H24 -164°; O1-C2-C14-C15 173°,3.16
4,O1-C2-O3-C4 1°; C2-O3-C4-C5 80°; C5-C6-S7-H24 75°; O1-C2-C14-C15 177°,6.87